**Calculated geometry (gas phase, Å, at the energy minimum)**

38
C11H18FN5O2S
N -1.01 2.23 -3.06
C 2.22 -1.00 1.98
S 4.20 -2.84 -0.70
N -2.04 2.04 -3.85
H 1.82 0.47 3.36
H 4.80 -2.68 0.48
C -1.74 0.39 0.59
H 0.24 1.06 0.85
H 3.20 -1.34 2.33
C -3.53 0.89 1.98
H -4.25 0.78 1.17
H 0.87 -3.30 -1.35
C 0.18 -0.11 -0.95
C 0.78 -1.31 -0.25
H 1.82 -1.97 -2.07
C -0.64 2.27 -0.65
N -2.79 1.96 -1.76
C 1.43 -2.39 -1.15
H 0.96 0.38 -1.54
H 1.47 -1.64 2.45
C 2.54 -2.53 -0.10
H -3.82 1.70 2.64
C 2.14 -1.16 0.48
N 1.93 0.39 2.36
N -1.49 2.18 -1.82
H 2.75 -0.39 -0.02
H -1.10 2.97 0.04
C -0.43 0.90 0.00
H 2.71 0.98 2.11
H -0.58 -0.46 -1.66
H -3.45 -0.04 2.53
F 2.18 -3.52 0.82
H -4.11 1.71 -3.40
O -2.25 -0.67 0.33
C -3.11 1.88 -3.04
O -2.25 1.27 1.46
H 0.05 -1.77 0.41
H 0.31 2.66 -1.00
SMILES: COC(=O)[C@@H](C[C@H]1C[C@@](F)(S)[C@@H]1CN)Cn1ncnn1

12
C2H5FN2S2
S -0.03 -0.58 2.27
H -2.38 -0.33 1.07
H -2.33 -0.92 -1.76
N -1.73 -0.12 0.33
H 0.10 0.40 -1.16
H 2.41 -0.03 -0.96
F 2.18 1.55 0.24
C -0.41 -0.18 0.71
H 2.16 -0.39 0.79
C 1.87 0.23 -0.05
S -2.32 0.30 -1.19
N 0.48 0.08 -0.28
SMILES: FCNC(=S)NS

35
C12H18N4O
C 0.88 1.97 -0.60
N 1.21 -4.34 -2.02
H -2.40 1.34 2.42
C 1.70 1.02 1.53
N 0.23 -0.38 -0.48
H 2.08 1.50 2.43
H 2.87 1.11 -0.32
H -3.52 0.52 0.39
H -0.39 -0.93 2.07
O -0.16 -0.11 -2.71
C 0.57 -2.21 -1.97
C -1.61 1.24 -0.29
H -1.81 2.28 0.01
C 0.18 -0.80 -1.76
H -0.13 2.08 1.74
H 1.03 1.84 -1.67
H 0.51 -1.05 0.21
C -0.13 0.98 -0.03
N 0.93 -3.99 -3.25
C -2.47 0.29 0.54
H 2.67 2.67 0.45
C 2.16 1.73 0.23
C -2.14 0.35 2.04
C 0.17 1.07 1.47
H 1.16 -3.34 -0.15
H -2.74 -0.37 2.59
C -0.65 0.11 2.31
H 2.05 -0.01 1.55
H 0.29 -2.22 -4.06
H -0.42 0.24 3.36
C 1.00 -3.27 -1.21
H -1.83 1.15 -1.35
H -2.32 -0.73 0.18
N 0.55 -2.71 -3.22
H 0.49 2.98 -0.44
SMILES: O=C(N[C@@]12CCCC[C@H]1CCC2)c1cnn[nH]1